Relaxed molecules, calculated positions (Å). Atoms in no particular order

{"atoms": ["C", "H", "H", "H", "C", "C", "H", "C", "O", "C", "C", "H", "H", "O", "C", "H", "O", "H", "B", "N", "C", "H", "O", "H"],
 "positions": [[-0.848, -0.839, -0.135], [-3.219, -3.416, -0.098], [-0.261, -1.708, 0.174], [-2.973, -1.681, -3.432], [0.845, 0.691, 0.531], [1.775, 0.693, 2.744], [-1.508, -0.574, 0.694], [-1.668, -1.191, -1.341], [0.007, 0.246, -0.455], [1.693, 1.739, 0.175], [2.622, 1.735, 2.401], [3.311, 2.14, 3.128], [0.231, -0.65, 2.107], [-2.431, -0.957, -3.756], [0.88, 0.161, 1.815], [1.647, 2.133, -0.83], [-0.774, 0.517, -3.06], [1.801, 0.281, 3.742], [-1.611, -0.502, -2.779], [-2.522, -2.147, -1.273], [2.576, 2.255, 1.108], [-0.252, 0.743, -2.283], [-2.548, -2.736, -0.004], [3.231, 3.068, 0.827]]}

Bonds of each atom but hydrogen, with their lengths:
C1: H3 1.093, H7 1.092, C8 1.500, O9 1.418
C5: O9 1.368, C10 1.394, C15 1.390
C6: C11 1.386, C15 1.395, H18 1.080
C8: C1 1.500, B19 1.596, N20 1.284
O9: C1 1.418, C5 1.368
C10: C5 1.394, H16 1.080, C21 1.384
C11: C6 1.386, H12 1.080, C21 1.394
O14: H4 0.961, B19 1.354
C15: C5 1.390, C6 1.395, H13 1.079
O17: B19 1.348, H22 0.963
B19: C8 1.596, O14 1.354, O17 1.348
N20: C8 1.284, O23 1.399
C21: C10 1.384, C11 1.394, H24 1.081
O23: H2 0.960, N20 1.399

Double bond: C8=N20
Aromatic bonds: C5:C10, C5:C15, C6:C11, C6:C15, C10:C21, C11:C21

SMILES: O/N=C(\COc1ccccc1)B(O)O

Atoms in the order of the SMILES: O23, N20, C8, C1, O9, C5, C15, C6, C11, C21, C10, B19, O17, O14


{"atoms": ["H", "H", "H", "H", "H", "H", "H", "H", "C", "H", "H", "S", "H", "H", "C", "C", "C", "C", "C", "H", "C", "C", "C", "C", "H", "H", "H", "H", "H"],
 "positions": [[-2.103, 1.294, -0.684], [-1.753, -0.094, 1.196], [2.173, 1.728, -0.289], [-1.692, -2.613, 1.641], [0.466, -3.813, 1.381], [0.815, -0.006, 1.172], [-1.075, 1.932, 1.572], [1.209, 2.939, -1.134], [-1.094, -0.778, 0.663], [-0.508, -2.106, -2.114], [1.905, -3.048, -0.386], [0.488, -1.249, -2.364], [-1.066, 0.969, -2.076], [2.032, -0.631, -0.747], [1.028, -1.037, -0.622], [-1.166, 1.563, -1.172], [-0.799, -1.994, 1.533], [0.319, -2.82, 0.973], [1.135, -2.395, 0.005], [0.664, 2.232, 1.666], [0.027, 1.376, -0.23], [-0.203, 2.255, 1.003], [1.296, 1.871, -0.924], [0.205, -0.085, 0.262], [-1.627, -1.09, -0.239], [-0.534, -1.668, 2.544], [-0.371, 3.29, 0.701], [-1.235, 2.615, -1.457], [1.467, 1.362, -1.872]]}

Bonds of each atom but hydrogen, with their lengths:
C9: H2 1.089, C17 1.524, C24 1.526, H25 1.093
S12: H10 1.338, C15 1.836
C15: S12 1.836, H14 1.090, C19 1.500, C24 1.538
C16: H1 1.090, H13 1.086, C21 1.532, H28 1.092
C17: H4 1.092, C9 1.524, C18 1.499, H26 1.095
C18: H5 1.084, C17 1.499, C19 1.335
C19: H11 1.083, C15 1.500, C18 1.335
C21: C16 1.532, C22 1.532, C23 1.529, C24 1.552
C22: H7 1.090, H20 1.092, C21 1.532, H27 1.091
C23: H3 1.092, H8 1.092, C21 1.529, H29 1.090
C24: H6 1.098, C9 1.526, C15 1.538, C21 1.552

Double bond: C18=C19

SMILES: CC(C)(C)[C@H]1CCC=C[C@H]1S

Atoms in the order of the SMILES: C23, C21, C16, C22, C24, C9, C17, C18, C19, C15, S12